## Deprotonation enthalpies, calculated (gas phase, 298.15 K, ±0.5 kcal/mol)

### CC(Cl)CCC(=O)O

| ion formed | atom | deprotonation enthalpy (kcal/mol) |
| --- | --- | --- |
| CC(Cl)CCC(=O)[O-] | O | 340.5 |
| CC(Cl)C[CH-]C(=O)O | C | 360.2 |

### CC(Cl)CCC(N)=O

| ion formed | atom | deprotonation enthalpy (kcal/mol) |
| --- | --- | --- |
| CC(Cl)CCC([NH-])=O | N | 355.6 |
| CC(Cl)C[CH-]C(N)=O | C | 366.2 |

### CC(Cl)CCS

| ion formed | atom | deprotonation enthalpy (kcal/mol) |
| --- | --- | --- |
| CC(Cl)CC[S-] | S | 347.4 |